Computed bond dissociation enthalpy by substituent (gas phase, 298.15 K, machine-learned potential, ±2 kJ/mol)

{"substituent": "cyclopropyl", "molecule": "ClCOc1cccc(C2CC2)c1", "product": "ClCOc1[c]ccc(C2CC2)c1 + [H]", "bond_dissociation_enthalpy_kj_per_mol": 474}
{"substituent": "ethynyl", "molecule": "C#Cc1cccc(OCCl)c1", "product": "C#Cc1cc[c]c(OCCl)c1 + [H]", "bond_dissociation_enthalpy_kj_per_mol": 474}
{"substituent": "isopropyl", "molecule": "CC(C)c1cccc(OCCl)c1", "product": "CC(C)c1cc[c]c(OCCl)c1 + [H]", "bond_dissociation_enthalpy_kj_per_mol": 474}
{"substituent": "tert-butyl", "molecule": "CC(C)(C)c1cccc(OCCl)c1", "product": "CC(C)(C)c1cc[c]c(OCCl)c1 + [H]", "bond_dissociation_enthalpy_kj_per_mol": 474}
{"substituent": "chloro", "molecule": "ClCOc1cccc(Cl)c1", "product": "ClCOc1[c]ccc(Cl)c1 + [H]", "bond_dissociation_enthalpy_kj_per_mol": 475}
{"substituent": "benzyl", "molecule": "ClCOc1cccc(Cc2ccccc2)c1", "product": "ClCOc1[c]ccc(Cc2ccccc2)c1 + [H]", "bond_dissociation_enthalpy_kj_per_mol": 476}
{"substituent": "fluoro", "molecule": "Fc1cccc(OCCl)c1", "product": "Fc1cc[c]c(OCCl)c1 + [H]", "bond_dissociation_enthalpy_kj_per_mol": 476}
{"substituent": "acetamido", "molecule": "CC(=O)Nc1cccc(OCCl)c1", "product": "CC(=O)Nc1cc[c]c(OCCl)c1 + [H]", "bond_dissociation_enthalpy_kj_per_mol": 477}

{"substituent": "carbamoyl", "molecule": "CSCCCCC(N)=O", "product": "CS[CH]CCCC(N)=O + [H]", "bond_dissociation_enthalpy_kj_per_mol": 384}
{"substituent": "hydroxy", "molecule": "CSCCCCO", "product": "CS[CH]CCCO + [H]", "bond_dissociation_enthalpy_kj_per_mol": 384}
{"substituent": "chloro", "molecule": "CSCCCCCl", "product": "CS[CH]CCCCl + [H]", "bond_dissociation_enthalpy_kj_per_mol": 387}
{"substituent": "hydroxymethyl", "molecule": "CSCCCCCO", "product": "CS[CH]CCCCO + [H]", "bond_dissociation_enthalpy_kj_per_mol": 388}
{"substituent": "ethynyl", "molecule": "C#CCCCCSC", "product": "C#CCCC[CH]SC + [H]", "bond_dissociation_enthalpy_kj_per_mol": 388}
{"substituent": "amino", "molecule": "CSCCCCN", "product": "CS[CH]CCCN + [H]", "bond_dissociation_enthalpy_kj_per_mol": 388}
{"substituent": "fluoro", "molecule": "CSCCCCF", "product": "CS[CH]CCCF + [H]", "bond_dissociation_enthalpy_kj_per_mol": 389}
{"substituent": "cyclopropyl", "molecule": "CSCCCCC1CC1", "product": "CS[CH]CCCC1CC1 + [H]", "bond_dissociation_enthalpy_kj_per_mol": 389}

{"substituent": "isopropyl", "molecule": "CC(C)c1ccc(Cc2ccccc2)o1", "product": "CC(C)c1[c]cc(Cc2ccccc2)o1 + [H]", "bond_dissociation_enthalpy_kj_per_mol": 500}
{"substituent": "H", "molecule": "c1ccc(Cc2ccco2)cc1 (2-benzylfuran)", "product": "[c]1coc(Cc2ccccc2)c1 + [H]", "bond_dissociation_enthalpy_kj_per_mol": 501}
{"substituent": "hydroxymethyl", "molecule": "OCc1ccc(Cc2ccccc2)o1", "product": "OCc1[c]cc(Cc2ccccc2)o1 + [H]", "bond_dissociation_enthalpy_kj_per_mol": 501}
{"substituent": "carboxy", "molecule": "O=C(O)c1ccc(Cc2ccccc2)o1", "product": "O=C(O)c1[c]cc(Cc2ccccc2)o1 + [H]", "bond_dissociation_enthalpy_kj_per_mol": 504}
{"substituent": "methoxy", "molecule": "COc1ccc(Cc2ccccc2)o1", "product": "COc1[c]cc(Cc2ccccc2)o1 + [H]", "bond_dissociation_enthalpy_kj_per_mol": 505}
{"substituent": "chloro", "molecule": "Clc1ccc(Cc2ccccc2)o1", "product": "Clc1[c]cc(Cc2ccccc2)o1 + [H]", "bond_dissociation_enthalpy_kj_per_mol": 506}
{"substituent": "hydroxy", "molecule": "Oc1ccc(Cc2ccccc2)o1", "product": "Oc1[c]cc(Cc2ccccc2)o1 + [H]", "bond_dissociation_enthalpy_kj_per_mol": 508}
{"substituent": "nitro", "molecule": "O=[N+]([O-])c1ccc(Cc2ccccc2)o1", "product": "O=[N+]([O-])c1[c]cc(Cc2ccccc2)o1 + [H]", "bond_dissociation_enthalpy_kj_per_mol": 510}